## Calculated bonds broken and formed (gas phase, 298.15 K, bond dissociation enthalpies in kJ/mol, ±3 kJ/mol)

CC(C)C1CN(c2ccccc2)CCO1 + hydrogen chloride, Cl -> ClC1CN(c2ccccc2)CCO1 + propane, CCC: ΔH 29 kJ/mol
  broken: C-C in CC(C)C1CN(c2ccccc2)CCO1 365, Cl-H in hydrogen chloride, Cl 431
  formed: C-Cl in ClC1CN(c2ccccc2)CCO1 355, C-H in propane, CCC 412

CC(C)N1CCOC(C(F)(F)F)C1 + hydrogen bromide, Br -> CC(C)Br + FC(F)(F)C1CNCCO1: ΔH -1 kJ/mol
  broken: C-N in CC(C)N1CCOC(C(F)(F)F)C1 333, Br-H in hydrogen bromide, Br 365
  formed: C-Br in CC(C)Br 298, N-H in FC(F)(F)C1CNCCO1 401